One bond to hydrogen stretched or pressed, calculated positions (bohr) and forces (hartree/bohr, ±0.00018). Atoms in the order of the SMILES, hydrogens last

molecule,bond,relaxed length (bohr),length (bohr),"force on H, away from its neighbour (hartree/bohr)",energy above the relaxed shape (hartree)
C[S@@](=O)C[C@@H](CC=O)c1ccc(C(F)(F)F)cc1,C1–H19,2.052,2.464,-0.0789,0.0198
CC(=O)C/C=C/[C@@H]1C[C@H]1C(F)F,C1–H15,2.051,1.805,0.1271,0.0137
C#CCC1=CCC[C@@H]1CCl,C1–H11,2.005,2.206,-0.0616,0.0068
C#C/C=C/[C@@H]1C[C@H]1CCO,C5–H14,2.043,1.880,0.0748,0.0056
C=C/C(CC(=C)C)=N\O,C6–H15,2.045,2.455,-0.0807,0.0202
C/C(=C\CO)Oc1ccccc1,C9–H21,2.044,1.799,0.1285,0.0137

C[S@@](=O)C[C@@H](CC=O)c1ccc(C(F)(F)F)cc1

atom x y z Fx Fy Fz
C1 -0.579 -3.170 -8.097 0.0268 -0.0127 -0.0621
S2 1.832 -1.495 -6.398 0.0018 0.0003 -0.0041
O3 2.089 1.008 -7.646 -0.0001 -0.0008 0.0010
C4 0.011 -1.051 -3.544 -0.0014 0.0000 -0.0003
C5 1.483 0.483 -1.576 0.0009 0.0001 -0.0006
C6 1.524 3.295 -2.241 -0.0004 0.0003 0.0002
C7 3.480 4.753 -0.794 0.0008 -0.0006 0.0007
O8 5.084 3.798 0.522 -0.0007 0.0004 -0.0006
C9 0.404 0.052 1.034 -0.0005 0.0000 0.0006
C10 -2.153 0.507 1.523 0.0006 -0.0001 -0.0002
C11 -3.154 0.115 3.910 0.0001 0.0000 0.0003
C12 -1.595 -0.738 5.851 0.0004 -0.0001 0.0002
C13 -2.729 -1.173 8.410 -0.0002 0.0000 -0.0005
F14 -4.400 -3.080 8.374 0.0000 -0.0001 0.0000
F15 -3.986 0.865 9.232 0.0000 0.0001 0.0000
F16 -0.994 -1.739 10.149 0.0003 -0.0001 0.0002
C17 0.949 -1.190 5.402 -0.0008 0.0004 -0.0004
C18 1.936 -0.790 2.999 -0.0001 0.0001 -0.0005
H19 0.328 -3.628 -10.342 -0.0292 0.0148 0.0718
H20 -2.244 -1.971 -8.237 0.0007 -0.0002 -0.0036
H21 -1.005 -4.937 -7.132 0.0012 -0.0012 -0.0029
H22 -1.762 -0.134 -4.075 0.0000 -0.0001 0.0002
H23 -0.392 -2.944 -2.829 0.0000 -0.0001 0.0002
H24 3.436 -0.187 -1.557 -0.0002 0.0000 0.0000
H25 -0.320 4.167 -1.903 0.0002 0.0000 -0.0001
H26 1.926 3.560 -4.253 0.0000 -0.0001 -0.0001
H27 3.407 6.824 -1.031 0.0001 0.0000 0.0000
H28 -3.379 1.177 0.029 -0.0001 0.0000 -0.0002
H29 -5.131 0.475 4.274 -0.0002 0.0000 0.0000
H30 2.155 -1.834 6.914 0.0004 -0.0002 0.0005
H31 3.926 -1.095 2.654 0.0000 0.0000 0.0000

CC(=O)C/C=C/[C@@H]1C[C@H]1C(F)F

atom x y z Fx Fy Fz
C1 -3.435 -2.038 7.183 0.1122 -0.0332 -0.0328
C2 -2.974 -1.320 4.467 0.0031 -0.0012 -0.0006
O3 -4.393 0.054 3.316 -0.0008 0.0002 0.0006
C4 -0.622 -2.432 3.256 -0.0006 -0.0004 -0.0008
C5 -0.072 -1.362 0.706 0.0007 0.0000 0.0002
C6 2.134 -0.330 0.069 0.0000 0.0001 -0.0001
C7 2.715 0.801 -2.426 0.0000 0.0001 0.0003
C8 2.478 3.620 -2.793 -0.0004 -0.0006 -0.0001
C9 0.641 1.848 -4.040 0.0004 0.0002 -0.0005
C10 0.730 1.493 -6.831 0.0001 0.0001 0.0006
F11 3.153 1.585 -7.696 -0.0001 0.0000 0.0000
F12 -0.195 -0.825 -7.460 0.0000 -0.0003 -0.0002
H13 -3.174 -4.062 7.457 0.0015 0.0001 -0.0006
H14 -2.055 -1.076 8.375 0.0014 -0.0008 -0.0008
H15 -5.099 -1.547 7.680 -0.1172 0.0347 0.0348
H16 -0.947 -4.476 3.138 0.0000 0.0004 0.0002
H17 0.976 -2.185 4.538 0.0000 0.0001 0.0002
H18 -1.593 -1.436 -0.659 -0.0004 -0.0001 -0.0002
H19 3.649 -0.276 1.453 0.0001 0.0000 0.0001
H20 4.275 -0.047 -3.439 0.0000 -0.0001 -0.0001
H21 3.867 4.530 -3.975 0.0003 0.0002 -0.0002
H22 1.771 4.717 -1.227 -0.0001 0.0002 0.0003
H23 -1.255 1.804 -3.285 -0.0001 0.0001 0.0000
H24 -0.355 2.895 -7.876 0.0000 0.0001 -0.0001

C#CCC1=CCC[C@@H]1CCl

atom x y z Fx Fy Fz
C1 5.439 -3.198 2.026 0.0594 -0.0158 -0.0124
C2 3.285 -2.626 2.500 -0.0011 0.0001 0.0004
C3 0.657 -1.910 3.001 -0.0001 0.0002 -0.0002
C4 -0.199 0.223 1.341 -0.0001 0.0004 0.0001
C5 -1.151 2.431 2.097 0.0001 -0.0003 0.0000
C6 -1.730 4.154 -0.088 0.0006 0.0002 0.0001
C7 -1.584 2.365 -2.375 -0.0006 -0.0007 -0.0001
C8 0.040 0.120 -1.502 -0.0004 0.0001 0.0000
C9 -0.654 -2.398 -2.686 0.0000 0.0000 -0.0002
Cl10 -3.787 -3.393 -1.865 0.0002 0.0000 -0.0001
H11 7.530 -3.756 1.596 -0.0583 0.0156 0.0121
H12 0.448 -1.382 4.981 0.0000 0.0000 0.0000
H13 -0.548 -3.558 2.681 0.0001 0.0000 0.0000
H14 -1.403 2.972 4.052 0.0000 -0.0001 0.0000
H15 -0.318 5.659 -0.203 -0.0001 -0.0001 0.0000
H16 -3.566 5.067 0.076 -0.0004 0.0001 0.0000
H17 -3.476 1.669 -2.807 0.0004 0.0002 0.0000
H18 -0.835 3.267 -4.065 0.0001 0.0001 0.0001
H19 2.029 0.417 -2.003 0.0003 0.0001 0.0000
H20 -0.599 -2.289 -4.736 -0.0001 -0.0001 0.0002
H21 0.610 -3.890 -2.057 -0.0001 -0.0001 0.0002

C#C/C=C/[C@@H]1C[C@H]1CCO

atom x y z Fx Fy Fz
C1 -5.014 7.312 1.749 0.0000 0.0000 0.0000
C2 -3.403 5.733 1.399 -0.0003 0.0004 -0.0001
C3 -1.482 3.909 0.933 -0.0005 -0.0007 0.0010
C4 -1.301 1.731 2.225 0.0006 0.0015 -0.0018
C5 0.649 -0.220 1.815 0.0073 0.0590 -0.0398
C6 3.348 0.527 1.237 0.0002 0.0003 -0.0009
C7 1.783 -0.657 -0.784 0.0002 0.0007 -0.0002
C8 2.317 -3.310 -1.661 0.0005 0.0001 0.0004
C9 0.041 -4.522 -2.922 0.0001 -0.0006 -0.0004
O10 -2.039 -4.807 -1.258 -0.0002 0.0008 0.0004
H11 -6.439 8.687 2.070 0.0002 -0.0001 0.0000
H12 -0.134 4.363 -0.540 0.0002 0.0001 -0.0001
H13 -2.683 1.358 3.688 -0.0001 0.0000 0.0001
H14 0.449 -1.767 2.864 -0.0078 -0.0616 0.0417
H15 3.721 2.530 1.131 0.0002 0.0005 -0.0002
H16 4.837 -0.597 2.066 -0.0001 -0.0003 0.0002
H17 1.081 0.612 -2.233 0.0002 0.0003 -0.0003
H18 2.899 -4.464 -0.050 -0.0001 0.0000 -0.0002
H19 3.888 -3.293 -3.004 -0.0004 0.0000 0.0002
H20 0.508 -6.421 -3.563 -0.0001 0.0004 0.0002
H21 -0.506 -3.415 -4.583 0.0000 -0.0001 0.0001
H22 -2.506 -3.154 -0.672 0.0001 -0.0006 -0.0004

C=C/C(CC(=C)C)=N\O

atom x y z Fx Fy Fz
C1 0.750 4.332 0.131 -0.0004 -0.0002 -0.0002
C2 2.479 2.516 0.460 -0.0001 0.0005 0.0003
C3 2.227 -0.028 -0.583 0.0009 -0.0008 0.0001
C4 -0.084 -0.819 -2.039 0.0005 -0.0002 0.0001
C5 -2.427 -1.057 -0.427 0.0007 0.0036 -0.0061
C6 -4.608 -0.001 -1.121 -0.0043 0.0386 -0.0596
C7 -2.168 -2.602 1.929 -0.0011 -0.0002 0.0012
N8 3.911 -1.768 -0.338 -0.0005 0.0003 0.0000
O9 6.015 -0.950 1.052 0.0002 -0.0002 0.0001
H10 -0.973 4.014 -0.916 0.0001 0.0000 0.0000
H11 1.029 6.188 0.935 0.0002 -0.0001 0.0000
H12 4.168 2.894 1.539 0.0001 -0.0001 -0.0001
H13 0.344 -2.658 -2.868 0.0001 0.0000 0.0001
H14 -0.429 0.504 -3.581 -0.0004 0.0000 0.0002
H15 -4.786 1.335 -3.173 0.0059 -0.0439 0.0674
H16 -6.301 -0.234 -0.001 -0.0015 0.0022 -0.0029
H17 -0.852 -1.713 3.244 -0.0003 0.0002 -0.0003
H18 -3.982 -2.831 2.870 0.0003 0.0000 0.0001
H19 -1.399 -4.466 1.495 -0.0002 0.0002 -0.0003
H20 7.058 -2.433 1.050 -0.0001 0.0002 -0.0001

C/C(=C\CO)Oc1ccccc1

atom x y z Fx Fy Fz
C1 4.229 -2.491 2.662 0.0004 -0.0002 -0.0001
C2 2.216 -1.019 1.350 -0.0002 0.0002 0.0001
C3 2.283 1.398 0.607 0.0000 -0.0001 0.0000
C4 4.474 3.139 0.958 0.0002 -0.0001 0.0005
O5 5.570 3.881 -1.389 0.0002 -0.0007 -0.0007
O6 0.160 -2.573 0.995 0.0001 -0.0001 0.0002
C7 -1.969 -1.553 -0.123 0.0006 -0.0004 -0.0010
C8 -2.334 -1.876 -2.699 -0.0001 0.0006 0.0026
C9 -4.528 -0.948 -3.808 0.0184 0.0153 0.1218
C10 -6.326 0.294 -2.349 0.0011 0.0000 0.0023
C11 -5.934 0.602 0.233 -0.0008 0.0000 -0.0002
C12 -3.749 -0.324 1.359 -0.0002 0.0001 0.0003
H13 4.608 -4.217 1.605 -0.0001 0.0002 0.0002
H14 3.585 -3.044 4.538 -0.0001 0.0000 0.0000
H15 5.970 -1.426 2.847 0.0000 0.0000 0.0000
H16 0.660 2.184 -0.357 -0.0001 0.0000 0.0000
H17 3.847 4.895 1.828 0.0000 0.0001 -0.0001
H18 5.905 2.317 2.195 -0.0002 0.0001 -0.0002
H19 5.848 2.371 -2.354 -0.0002 0.0006 0.0004
H20 -0.912 -2.851 -3.795 -0.0002 0.0001 0.0000
H21 -4.797 -1.172 -5.573 -0.0191 -0.0158 -0.1261
H22 -8.028 1.012 -3.219 0.0000 -0.0001 -0.0001
H23 -7.337 1.551 1.374 0.0003 0.0001 0.0002
H24 -3.407 -0.111 3.361 -0.0001 0.0000 -0.0001